Bond strengths (calculated, gas phase, 298.15 K, ±0.5 kcal/mol)

**CSCCCCS**

bond: radicals formed; bond dissociation enthalpy (kcal/mol)
- C-S: C[S] + [CH2]CCCS; 73.0
- C-S: methyl radical, [CH3] + [S]CCCCS; 73.5
- C-S: [CH2]CCCSC + sulfanyl radical, [SH]; 75.1
- C-C: [CH2]SC + [CH2]CCS; 81.7
- C-C: [CH2]CCSC + [CH2]S; 83.5
- S-H: CSCCCC[S] + hydrogen atom, [H]; 86.9
- C-C: [CH2]CSC + [CH2]CS; 87.6
- C-H: CS[CH]CCCS + hydrogen atom, [H]; 93.1
- C-H: [CH2]SCCCCS + hydrogen atom, [H]; 93.5
- C-H: CSCCC[CH]S + hydrogen atom, [H]; 93.8
- C-H: CSCC[CH]CS + hydrogen atom, [H]; 97.1
- C-H: CSC[CH]CCS + hydrogen atom, [H]; 98.2

**CSCCCCS(C)(=O)=O**

- C-S: CSCCCC[S](=O)=O + methyl radical, [CH3]; 71.8
- C-S: [CH2]CCCSC + C[S](=O)=O; 73.5
- C-S: methyl radical, [CH3] + CS(=O)(=O)CCCC[S]; 74.0
- C-S: C[S] + [CH2]CCCS(C)(=O)=O; 74.1
- C-C: [CH2]SC + [CH2]CCS(C)(=O)=O; 83.0
- C-C: [CH2]CSC + [CH2]CS(C)(=O)=O; 88.6
- C-C: [CH2]CCSC + [CH2]S(C)(=O)=O; 93.8
- C-H: [CH2]SCCCCS(C)(=O)=O + hydrogen atom, [H]; 93.8
- C-H: CS[CH]CCCS(C)(=O)=O + hydrogen atom, [H]; 94.0
- C-H: CSCC[CH]CS(C)(=O)=O + hydrogen atom, [H]; 95.5
- C-H: CSC[CH]CCS(C)(=O)=O + hydrogen atom, [H]; 96.7
- C-H: CSCCC[CH]S(C)(=O)=O + hydrogen atom, [H]; 100.1
- C-H: [CH2]S(=O)(=O)CCCCSC + hydrogen atom, [H]; 104.7

**CSCCCCSC**

- C-S: methyl radical, [CH3] + CSCCCC[S]; 73.9
- C-S: C[S] + [CH2]CCCSC; 73.9
- C-C: [CH2]SC + [CH2]CCSC; 82.5
- C-C: [CH2]CSC + [CH2]CSC; 88.3
- C-H: CS[CH]CCCSC + hydrogen atom, [H]; 93.2
- C-H: [CH2]SCCCCSC + hydrogen atom, [H]; 93.7
- C-H: CSC[CH]CCSC + hydrogen atom, [H]; 96.6